# Calculated tautomers (isolated molecules, 298.15 K, machine-learned potential, ±2 kJ/mol)

tautomer A: tautomer B, ΔH (A to B) (kJ/mol), ΔG (A to B) (kJ/mol)
O=C(O)CC1CCC([N+](=O)[O-])C1=O: O=C(O)CC1=C(O)C([N+](=O)[O-])CC1, 24, 24
O=C(O)CC1CCC([N+](=O)[O-])C1=O: [O-][N+](O)=C1CCC(C=C(O)O)=C1O, 105, 105
O=C(O)CC1CCC([N+](=O)[O-])C1=O: O=C(O)CC1CCC([N+](=O)[O-])=C1O, 8, 8
O=C(O)CC1CCC([N+](=O)[O-])C1=O: O=C1C(C=C(O)O)CCC1[N+](=O)[O-], 98, 99
CC(=O)CCC(N)(C#N)C(F)(F)F: CC(O)=CCC(N)(C#N)C(F)(F)F, 44, 42
CC(=O)CCC(N)(C#N)C(F)(F)F: C=C(O)CCC(N)(C#N)C(F)(F)F, 53, 54
CC(C)C1CC(=O)N(C(F)(F)F)C1: CC(C)C1C=C(O)N(C(F)(F)F)C1, 97, 97
NCOC(=O)C(O)[N+](=O)[O-]: NCOC(O)C(=O)[N+](=O)[O-], 80, 79
NCOC(=O)C(O)[N+](=O)[O-]: NCOC(=O)C(O)=[N+]([O-])O, 28, 32
NCOC(=O)C(O)[N+](=O)[O-]: NCOC(O)=C(O)[N+](=O)[O-], 67, 71
CSCC(N)(C#N)C(C)=O: C=C(O)C(N)(C#N)CSC, 33, 37
CC(=O)OCC(S)Br: C=C(O)OCC(S)Br, 112, 115
COC(=O)c1ccc(O)[nH]1: COC(O)=C1C=CC(=O)N1, 82, 83
COC(=O)c1ccc(O)[nH]1: COC(=O)C1C=CC(=O)N1, -2, -2
COC(=O)c1ccc(O)[nH]1: COC(=O)C1=CCC(=O)N1, -16, -16
COC(=O)c1ccc(O)[nH]1: COC(O)=C1C=CC(O)=N1, 79, 81
NNc1ncns1: NN=c1[nH]cns1, 30, 26
NNc1ncns1: NN=c1nc[nH]s1, 60, 56
NCc1cc(C(N)=O)no1: N=C(O)c1cc(CN)on1, 55, 57
COC(=O)CN(C)C(=O)CS: COC(=O)CN(C)C(O)=CS, 71, 74
COC(=O)CN(C)C(=O)CS: COC(O)=CN(C)C(=O)CS, 92, 94
COC(=O)CN(C)C(=O)CS: COC(=O)CN(C)C(O)C=S, 116, 118
COC(=O)CN(C)C(=O)CS: COC(O)=CN(C)C(O)C=S, 217, 220
C=CC(O)C(=O)OCC(C)(C)C: C=CC(O)=C(O)OCC(C)(C)C, 87, 86
C=CC(O)C(=O)OCC(C)(C)C: C=CC(=O)C(O)OCC(C)(C)C, 53, 52
CCC1CC(OC(C)=O)CCC1=O: C=C(O)OC1CCC(O)=C(CC)C1, 148, 149
CCC1CC(OC(C)=O)CCC1=O: CCC1CC(OC(C)=O)CC=C1O, 43, 42
CCC1CC(OC(C)=O)CCC1=O: C=C(O)OC1CC=C(O)C(CC)C1, 152, 155
CCC1CC(OC(C)=O)CCC1=O: C=C(O)OC1CCC(=O)C(CC)C1, 113, 115